# Calculated isomers (isolated molecules, 298.15 K, from a machine-learned potential, ±0.2 kcal/mol)

## C9H12O2S

isomer: ΔH relative to the lowest isomer listed (kcal/mol)
- C=C[C@@H](S/C=C\C1CC1)C(=O)O: 0.0
- C=C[C@@H](S/C=C/C1CC1)C(=O)O: 1.3

## C9H10O3

- C#C[C@@H]1CCC(=O)[C@@H](C(=O)O)C1: 0.0
- C#C[C@@H]1CCC(=O)[C@H](C(=O)O)C1: 1.0